# Bonds broken and formed, computed (isolated molecules, 298.15 K, bond dissociation enthalpies in kJ/mol, from a machine-learned potential, ±2 kJ/mol)

N#CCCc1ccncc1 + CCl -> Cc1ccncc1 + N#CCCCl
Broken: C-C in N#CCCc1ccncc1 431, C-Cl in CCl 350
Formed: C-C in Cc1ccncc1 432, C-Cl in N#CCCCl 352
ΔH = 781 - 784 = -3 kJ/mol

CC(C)c1cocc1C#N + Br -> CC(Br)c1cocc1C#N + C
Broken: C-C in CC(C)c1cocc1C#N 327, Br-H in Br 365
Formed: C-Br in CC(Br)c1cocc1C#N 243, C-H in C 438
ΔH = 692 - 681 = 11 kJ/mol

NNc1nnc2c(n1)NCC2S + Cl -> NNc1nnc2c(n1)NC(Cl)C2S + [H][H]
Broken: C-H in NNc1nnc2c(n1)NCC2S 381, Cl-H in Cl 431
Formed: C-Cl in NNc1nnc2c(n1)NC(Cl)C2S 323, H-H in [H][H] 435
ΔH = 812 - 758 = 54 kJ/mol

CCC1CCCC1 + ClCl -> Cl + ClCCC1CCCC1
Broken: H-C in CCC1CCCC1 423, Cl-Cl in ClCl 242
Formed: H-Cl in Cl 431, C-Cl in ClCCC1CCCC1 357
ΔH = 665 - 788 = -123 kJ/mol

Cc1nccnn1 + S -> CS + c1cnncn1
Broken: C-C in Cc1nccnn1 438, S-H in S 380
Formed: C-S in CS 311, C-H in c1cnncn1 461
ΔH = 818 - 772 = 46 kJ/mol